# Enthalpies of isomers of C8H15NO2S (calculated, gas phase, 298.15 K, machine-learned potential, ±0.9 kJ/mol)

isomer	ΔH relative to the lowest isomer listed (kJ/mol)
CC(=O)N[C@@H]1CC[C@H]([S@](C)=O)C1	0.0
CC(=O)N[C@@H]1CC[C@H]([S@@](C)=O)C1	0.4
CC(=O)N[C@@H]1CC[C@@H]([S@](C)=O)C1	19.3
CC(=O)N[C@@H]1CC[C@@H]([S@@](C)=O)C1	21.5